Tautomeric equilibria (calculated, gas phase, 298.15 K, ±0.4 kcal/mol)

{"tautomer_a": "N=C(O)CC1CCC1", "tautomer_b": "NC(=O)CC1CCC1", "delta_h_a_to_b_kcal_per_mol": -11.2, "delta_g_a_to_b_kcal_per_mol": -11.8, "b_at_equilibrium": ">99"}
{"tautomer_a": "NC(O)=CC1CCC1", "tautomer_b": "NC(=O)CC1CCC1", "delta_h_a_to_b_kcal_per_mol": -23.2, "delta_g_a_to_b_kcal_per_mol": -23.4, "b_at_equilibrium": ">99"}